Reaction thermochemistry (computed, gas phase, 298.15 K, from a machine-learned potential, ±0.8 kcal/mol)

{"reaction": "O=C(O)c1cccc(CCS)c1 + O[N+](=O)[O-] ⇌ O=C(O)c1cc(CCS)ccc1[N+](=O)[O-] + O", "type": "nitration of the aromatic ring with nitric acid", "delta_h_kcal_per_mol": -22.6, "gibbs_energy_of_reaction_kcal_per_mol": -21.0}
{"reaction": "O=C(O)c1cccc(CCS)c1 ⇌ SCCc1ccccc1 + O=C=O", "type": "loss of carbon dioxide", "delta_h_kcal_per_mol": -3.9, "gibbs_energy_of_reaction_kcal_per_mol": -14.8}
{"reaction": "O=CCCc1cccc(C(F)(F)F)c1 + ClCl ⇌ O=CCCc1ccc(Cl)c(C(F)(F)F)c1 + Cl", "type": "chlorination of the aromatic ring", "delta_h_kcal_per_mol": -26.2, "gibbs_energy_of_reaction_kcal_per_mol": -25.5}
{"reaction": "O=CCCc1cccc(C(F)(F)F)c1 + OO ⇌ O=C(O)CCc1cccc(C(F)(F)F)c1 + O", "type": "oxidation of the C(=O)-H group with hydrogen peroxide", "delta_h_kcal_per_mol": -88.8, "gibbs_energy_of_reaction_kcal_per_mol": -87.3}